Computed proton affinities of CCCCCCN (gas phase, 298.15 K, ±0.4 kcal/mol)

| ion formed | atom | proton affinity (kcal/mol) |
| --- | --- | --- |
| CCCCCC[NH3+] | N | 221.3 |